Calculated geometry (gas phase, Å, at the energy minimum)

**O=C[C@@H](/C=C\C1CC1)C1CC1, C10H14O**

25
O=C[C@@H](/C=C\C1CC1)C1CC1
O 1.3551 2.4253 -2.2380
C 1.3709 1.6417 -1.3219
C 0.2230 0.7208 -0.9545
C -0.2918 1.1580 0.3918
C -0.1102 0.5296 1.5581
C 0.6189 -0.7270 1.7934
C 1.3470 -0.8995 3.1058
C 0.0922 -1.6721 2.8482
C -0.8578 0.7124 -2.0013
C -1.7849 -0.4651 -2.0574
C -0.7617 -0.2543 -3.1426
H 2.2471 1.5740 -0.6504
H 0.6486 -0.2834 -0.8672
H -0.8588 2.0820 0.3878
H -0.5529 0.9747 2.4444
H 1.0837 -1.1925 0.9370
H 2.2860 -1.4306 3.0892
H 1.2996 -0.0760 3.8025
H 0.1751 -2.7300 2.6541
H -0.8037 -1.3710 3.3704
H -1.2766 1.6831 -2.2270
H -1.6110 -1.2629 -1.3493
H -2.8223 -0.2904 -2.2970
H 0.0916 -0.9170 -3.1643
H -1.1069 0.0701 -4.1116

Rotational constants (GHz): 1.734, 0.596, 0.494

**C[C@@H](N)c1ccc(F)cc1, C8H10FN**

20
C[C@@H](N)c1ccc(F)cc1
C -0.1657 2.2649 -0.6915
C -0.4826 1.3377 0.4748
N -1.9347 1.2920 0.6473
C 0.0485 -0.0532 0.2180
C 1.2675 -0.4515 0.7607
C 1.7986 -1.7098 0.4943
C 1.0824 -2.5627 -0.3230
F 1.5816 -3.7842 -0.5839
C -0.1342 -2.2062 -0.8764
C -0.6463 -0.9441 -0.6007
H -0.6413 1.8928 -1.5980
H -0.5366 3.2714 -0.4932
H 0.9090 2.3208 -0.8568
H 0.0317 1.7218 1.3647
H -2.1759 0.7404 1.4610
H -2.2933 2.2251 0.8018
H 1.8121 0.2278 1.4042
H 2.7404 -2.0312 0.9132
H -0.6620 -2.9082 -1.5047
H -1.5993 -0.6437 -1.0120

Rotational constants (GHz): 3.406, 0.734, 0.675

**C[C@@H](C=O)/C=C/C(N)=O, C6H9NO2**

18
C[C@@H](C=O)/C=C/C(N)=O
C -1.8595 0.7594 1.5329
C -1.3684 0.0627 0.2738
C -2.1728 0.4782 -0.9462
O -3.0831 1.2667 -0.9228
C 0.0787 0.3363 -0.0034
C 0.9936 -0.5988 -0.2602
C 2.4043 -0.2138 -0.5424
N 3.2401 -1.2645 -0.7700
O 2.7831 0.9407 -0.5856
H -1.3160 0.3952 2.4022
H -2.9231 0.5841 1.6771
H -1.7100 1.8346 1.4539
H -1.5012 -1.0220 0.3534
H -1.8616 -0.0021 -1.8913
H 0.4002 1.3731 -0.0120
H 0.7304 -1.6507 -0.2596
H 4.2171 -1.0701 -0.8883
H 2.9482 -2.2089 -0.6115

Rotational constants (GHz): 3.881, 0.662, 0.647